Calculated positions (Å), a relaxed molecule. Atoms in no particular order

{"atoms": ["N", "C", "C", "C", "H", "H", "C", "H", "H", "O", "N", "H", "C", "H", "H", "H", "H", "O", "C", "O", "H"],
 "positions": [[-0.166, 1.164, 3.754], [1.486, 0.085, -0.111], [0.488, -0.12, -0.984], [1.268, 0.091, 1.337], [-1.262, -0.497, 3.209], [0.773, 1.528, 3.703], [-0.255, -0.102, 3.128], [-1.783, -1.473, -2.189], [-0.812, 1.831, 3.36], [-0.018, -0.102, 1.687], [0.649, -0.136, -2.349], [-2.372, -0.7, -3.674], [-0.33, -0.351, -3.302], [2.504, 0.253, -0.428], [-0.515, -0.288, -0.625], [1.569, 0.008, -2.735], [0.461, -0.783, 3.577], [2.156, 0.258, 2.143], [-1.732, -0.579, -2.808], [-0.031, -0.349, -4.477], [-2.078, 0.265, -2.213]]}

Bonds of each atom but hydrogen, with their lengths:
N1: H6 1.008, C7 1.415, H9 1.009
C2: C3 1.342, C4 1.464, H14 1.079
C3: C2 1.342, N11 1.375, H15 1.078
C4: C2 1.464, O10 1.347, O18 1.211
C7: N1 1.415, H5 1.085, O10 1.460, H17 1.085
O10: C4 1.347, C7 1.460
N11: C3 1.375, C13 1.383, H16 1.008
C13: N11 1.383, C19 1.504, O20 1.212
O18: C4 1.211
C19: H8 1.089, H12 1.084, C13 1.504, H21 1.089
O20: C13 1.212

Double bonds: C2=C3, C4=O18, C13=O20

SMILES: CC(=O)N/C=C/C(=O)OCN

Atoms in the order of the SMILES: C19, C13, O20, N11, C3, C2, C4, O18, O10, C7, N1